## Conformers of NCc1cc(NO)c(NCc2cnsc2)cn1, calculated (gas phase, atoms numbered as in the SMILES, hydrogens last, machine-learned potential, ±0.4 kJ/mol)

| conformer | shape | energy above the lowest (kJ/mol) |
| --- | --- | --- |
| 1 | H18-N1-C2-C3 -62°; N1-C2-C3-C4 129°; C4-C5-N6-O7 -17°; C5-N6-O7-H24 122°; C5-C8-N9-C10 175° | 0.0 |
| 2 | H18-N1-C2-C3 -64°; N1-C2-C3-C4 132°; C4-C5-N6-O7 -16°; C5-N6-O7-H24 122°; C5-C8-N9-C10 176° | 0.7 |
| 3 | H18-N1-C2-C3 49°; N1-C2-C3-C4 134°; C4-C5-N6-O7 -17°; C5-N6-O7-H24 122°; C5-C8-N9-C10 177° | 1.4 |
| 4 | H18-N1-C2-C3 -166°; N1-C2-C3-C4 -133°; C4-C5-N6-O7 -17°; C5-N6-O7-H24 122°; C5-C8-N9-C10 174° | 2.6 |
| 5 | H18-N1-C2-C3 70°; N1-C2-C3-C4 22°; C4-C5-N6-O7 -19°; C5-N6-O7-H24 118°; C5-C8-N9-C10 178° | 3.2 |